## Electron affinities of radicals (calculated, isolated molecules, 298.15 K, ±0.5 kcal/mol)

| radical | anion | electron affinity (kcal/mol) |
| --- | --- | --- |
| C=CO[C](C=C)C(C)=O | C=CO[C-](C=C)C(C)=O | 44.3 |
| [CH2]C(=O)C(C=C)OC=C | C=COC(C=C)C([CH2-])=O | 49.1 |